Conformers, computed (gas phase, atoms numbered as in the SMILES, hydrogens last, from a machine-learned potential, ±0.004 eV):

**FC(F)(F)[C@@H]1CN(C2CC2)CCO1**

conformer	shape	ΔE (eV)
1	F1-C2-C5-C6 -60°; C6-N7-C8-C9 84°; C2 on C5 equatorial; C8 on N7 equatorial	0.000
2	F1-C2-C5-C6 60°; C6-N7-C8-C9 -72°; C2 on C5 equatorial; C8 on N7 equatorial	0.182
3	F1-C2-C5-C6 61°; C6-N7-C8-C9 24°; C2 on C5 equatorial; C8 on N7 equatorial	0.182
4	F1-C2-C5-C6 -64°; C6-N7-C8-C9 -82°	0.323

**FC(F)(F)[C@@H]1CN(Cc2ccccc2)CCO1**

conformer	shape	ΔE (eV)
1	F1-C2-C5-C6 64°; C6-N7-C8-C9 -67°; N7-C8-C9-C10 137°; C2 on C5 axial; C8 on N7 equatorial	0.000
2	F1-C2-C5-C6 -64°; C6-N7-C8-C9 -66°; N7-C8-C9-C10 -50°	0.248
3	F1-C2-C5-C6 -63°; C6-N7-C8-C9 -171°; N7-C8-C9-C10 55°	0.249
4	F1-C2-C5-C6 177°; C6-N7-C8-C9 61°; N7-C8-C9-C10 59°	0.266
5	F1-C2-C5-C6 178°; C6-N7-C8-C9 60°; N7-C8-C9-C10 -91°	0.271

**FC(F)(F)[C@@H]1CN(c2ccccc2)CCO1**

conformer	shape	ΔE (eV)
1	F1-C2-C5-C6 -59°; C6-N7-C8-C9 -7°	0.000
2	F1-C2-C5-C6 60°; C6-N7-C8-C9 115°	0.087
3	F1-C2-C5-C6 -58°; C6-N7-C8-C9 123°	0.089
4	F1-C2-C5-C6 64°; C6-N7-C8-C9 2°	0.188
5	F1-C2-C5-C6 -62°; C6-N7-C8-C9 155°	0.218